Calculated electron affinities of radicals (isolated molecules, 298.15 K, ±0.5 kcal/mol):

radical: anion; electron affinity (kcal/mol)
- [CH2]C(=O)c1cc(-c2ccccc2)[nH]n1: [CH2-]C(=O)c1cc(-c2ccccc2)[nH]n1; 43.4
- CC(=O)C1=N[N]C(c2ccccc2)=C1: CC(=O)c1cc(-c2ccccc2)[n-]n1; 79.8
- [CH2]C(=O)c1cc(Br)n[nH]1: [CH2-]C(=O)c1cc(Br)n[nH]1; 61.1
- CC(=O)C1=CC(Br)=N[N]1: CC(=O)c1cc(Br)n[n-]1; 88.2
- [CH2]C(=O)c1cc(C#N)n[nH]1: [CH2-]C(=O)c1cc(C#N)n[nH]1; 66.7
- CC(=O)C1=CC(C#N)=N[N]1: CC(=O)c1cc(C#N)n[n-]1; 100.3